Reaction energies, calculated (gas phase, 298.15 K, ±0.6 kcal/mol)

reaction,heat of reaction (kcal/mol),ΔG (kcal/mol)
O=NOCCC(=O)CCl + hydrogen chloride (Cl) ⇌ CC(=O)CCON=O + chlorine (ClCl),24.4,24.2
CC(CCON=O)=NO + water (O) ⇌ CC(=O)CCON=O + hydroxylamine (NO),11.2,9.1
CN=C(C)CCON=O + water (O) ⇌ CC(=O)CCON=O + methylamine (CN),0.9,0.2
acetaldehyde (CC=O) + CCCON=O ⇌ CC(=O)CCON=O + methane (C),-8.8,-6.8